# Conformers (computed, gas phase, atoms numbered as in the SMILES, hydrogens last, from a machine-learned potential, ±0.1 kcal/mol)

## CC(C)(C)[C@@H](CC#N)N=O

conformer: shape | ΔE (kcal/mol)
1: C1-C2-C5-C6 52°; C2-C5-C6-C7 -85°; C2-C5-N9-O10 -125° | 0.00
2: C1-C2-C5-C6 -51°; C2-C5-C6-C7 -170°; C2-C5-N9-O10 118° | 0.36
3: C1-C2-C5-C6 43°; C2-C5-C6-C7 57°; C2-C5-N9-O10 -134° | 0.55

## CC(C)(C)[C@@H](CCCO)N=O

1: C1-C2-C5-C6 70°; C2-C5-C6-C7 -169°; C5-C6-C7-C8 178°; C6-C7-C8-O9 -62°; C7-C8-O9-H28 -180° | 0.00
2: C1-C2-C5-C6 -52°; C2-C5-C6-C7 -174°; C5-C6-C7-C8 59°; C6-C7-C8-O9 53°; C7-C8-O9-H28 178° | 0.11
3: C1-C2-C5-C6 -50°; C2-C5-C6-C7 -168°; C5-C6-C7-C8 -178°; C6-C7-C8-O9 61°; C7-C8-O9-H28 64° | 0.45
4: C1-C2-C5-C6 -51°; C2-C5-C6-C7 -169°; C5-C6-C7-C8 179°; C6-C7-C8-O9 -180°; C7-C8-O9-H28 -179° | 0.98
5: C1-C2-C5-C6 -172°; C2-C5-C6-C7 -161°; C5-C6-C7-C8 88°; C6-C7-C8-O9 -60°; C7-C8-O9-H28 -178° | 1.39